A distorted molecule, calculated positions (Å) and forces (eV/Å, ±0.009). Atoms in the order of the SMILES, hydrogens last

O=C(O)[C@@H](CO)Nc1ccco1

Energy above the relaxed shape: 1.20 eV

atom x y z Fx Fy Fz
O1 -0.59 2.89 1.99 3.05 -1.14 -1.35
C2 0.24 2.23 1.33 -2.66 0.27 -0.30
O3 1.44 2.56 0.90 -0.75 3.40 2.87
C4 -0.17 0.86 0.76 -2.74 0.05 3.60
C5 -1.73 0.82 0.68 0.30 1.28 -0.21
O6 -2.19 1.80 -0.32 0.43 -2.13 0.69
N7 0.41 0.54 -0.46 1.88 -1.19 -0.91
C8 0.61 -0.83 -0.70 1.36 2.59 2.45
C9 0.30 -1.62 -1.66 -3.41 -2.77 -4.77
C10 0.87 -2.92 -1.38 -0.44 1.02 -1.42
C11 1.57 -2.69 -0.28 2.53 -4.87 2.80
O12 1.44 -1.48 0.18 -0.22 2.76 1.01
H13 1.73 1.93 0.31 0.80 -2.27 -1.97
H14 0.11 0.16 1.61 -0.06 0.39 -1.29
H15 -2.03 -0.15 0.36 -0.18 -0.81 -0.82
H16 -2.22 0.93 1.65 0.31 0.53 -0.25
H17 -2.17 2.62 0.13 0.01 1.01 0.51
H18 -0.05 0.95 -1.25 -0.45 0.43 -0.35
H19 -0.46 -1.45 -2.50 1.40 0.07 1.37
H20 0.80 -3.80 -1.98 0.00 -0.34 -0.04
H21 2.15 -3.43 0.41 -1.17 1.70 -1.62

Bond to hydrogen, length, relaxed length, force on H away from its neighbour:
O3–H13 0.91 0.98 3.10
C4–H14 1.14 1.10 -1.22
C5–H15 1.06 1.08 1.04
C5–H16 1.09 1.09 -0.31
O6–H17 0.94 0.96 1.13
N7–H18 1.00 1.01 0.66
C9–H19 1.15 1.08 -1.92
C10–H20 1.07 1.07 0.30
C11–H21 1.17 1.07 -2.62